Geometry (calculated, gas phase, Å, at the energy minimum)

30
C16H12O2
C 0.5756 -2.9530 0.6031
C -2.8170 -1.5452 4.6005
H -1.1331 3.2423 -0.9063
C -0.3436 -3.3425 2.7931
C 0.8408 4.0329 -1.1964
C -0.1438 3.0585 -1.3055
C 0.5240 -3.7024 1.7703
C 2.3894 2.5865 -2.3393
H -0.7814 0.1465 -2.8849
H -1.9242 1.2492 -2.0787
H -1.7483 -0.6008 1.3690
H 0.6188 4.9738 -0.7132
C 1.4040 1.6117 -2.4469
C -1.1153 -1.4671 1.4813
O 0.5775 -1.3659 -1.7236
C 2.1099 3.7968 -1.7141
C -0.9387 0.7950 -2.0272
H 1.6182 0.6640 -2.9203
H 3.3744 2.4015 -2.7438
C -2.0637 -1.8524 3.7092
C -0.1561 -1.0691 -0.8120
C 0.1297 1.8425 -1.9302
C -1.1690 -2.2219 2.6553
C -0.2453 -1.8358 0.4601
H 1.2417 -3.2148 -0.2056
O -0.9894 -0.0185 -0.8325
H -3.4800 -1.2750 5.3841
H -0.3905 -3.9223 3.7035
H 2.8765 4.5544 -1.6338
H 1.1591 -4.5688 1.8847
SMILES: C#Cc1cccc(C(=O)OCc2ccccc2)c1

25
C11H10O4
C -0.4002 0.8231 -3.2857
C -0.2565 -1.3305 0.3960
O -0.6132 3.5756 -0.9233
C -0.3109 -0.5622 -3.2784
C -0.4499 1.5238 -2.0815
C 1.7387 -1.0516 4.1655
C -0.2681 -1.2472 -2.0707
C 1.1311 -1.5678 3.0994
H -0.6628 4.5262 -1.0813
O -0.5474 3.6483 -3.1596
H -0.2742 -1.1069 -4.2103
O -0.3624 -0.5531 1.4825
H -0.4310 1.3798 -4.2109
H -0.7169 -0.5597 3.4659
H -0.8875 -2.1507 2.6803
H 2.7584 -1.3087 4.4114
O -0.1249 -2.5297 0.4381
H -0.4485 1.3848 0.0631
C -0.3184 -0.5466 -0.8670
H 1.6474 -2.2582 2.4452
C -0.5396 3.0036 -2.1419
C -0.2828 -1.2482 2.7465
C -0.4121 0.8425 -0.8680
H -0.1939 -2.3244 -2.0389
H 1.2257 -0.3622 4.8235
SMILES: C=CCOC(=O)c1cccc(C(=O)O)c1